Proton affinities, calculated (gas phase, 298.15 K, machine-learned potential, ±2 kJ/mol)

**Nc1cccnc1CO**

{"ion_formed": "Nc1ccc[nH+]c1CO", "atom": "N", "proton_affinity_kj_per_mol": 968.3}
{"ion_formed": "[NH3+]c1cccnc1CO", "atom": "N", "proton_affinity_kj_per_mol": 895.3}

**COC(=O)CNC(=O)c1cccc(C#N)c1**

{"ion_formed": "COC(=O)CNC(=[OH+])c1cccc(C#N)c1", "atom": "O", "proton_affinity_kj_per_mol": 891.5}
{"ion_formed": "COC(=O)CNC(=O)c1cccc(C#[NH+])c1", "atom": "N", "proton_affinity_kj_per_mol": 818.1}

**CSc1ccc[nH]1**

{"ion_formed": "C[SH+]c1ccc[nH]1", "atom": "S", "proton_affinity_kj_per_mol": 839.5}